**Bonds broken and formed, calculated (isolated molecules, 298.15 K, bond dissociation enthalpies in kJ/mol, ±2 kJ/mol)**

CCc1cc(Br)n[nH]1 + water, O -> methanol, CO + Cc1cc(Br)n[nH]1
Broken: C-C in CCc1cc(Br)n[nH]1 325.4, O-H in water, O 496.4
Formed: C-O in methanol, CO 384.1, C-H in Cc1cc(Br)n[nH]1 377.3
ΔH = 821.8 - 761.4 = 60.4 kJ/mol

CCc1cc(C#N)n[nH]1 + bromine, BrBr -> CC(Br)c1cc(C#N)n[nH]1 + hydrogen bromide, Br
Broken: C-H in CCc1cc(C#N)n[nH]1 367.4, Br-Br in bromine, BrBr 192.5
Formed: C-Br in CC(Br)c1cc(C#N)n[nH]1 242.3, H-Br in hydrogen bromide, Br 364.7
ΔH = 559.9 - 607.0 = -47.1 kJ/mol